## Bonds broken and formed, calculated (gas phase, 298.15 K, bond dissociation enthalpies in kcal/mol, ±0.6 kcal/mol)

CC(C)(C)CCCOc1ccccc1 + Cl -> Clc1ccccc1 + CC(C)(C)CCCO
Broken: C-O in CC(C)(C)CCCOc1ccccc1 101.9, Cl-H in Cl 103.0
Formed: C-Cl in Clc1ccccc1 96.9, O-H in CC(C)(C)CCCO 104.5
ΔH = 204.9 - 201.4 = 3.5 kcal/mol